## Tautomers (computed, gas phase, 298.15 K, from a machine-learned potential, ±0.7 kcal/mol)

tautomer A: tautomer B, ΔH (A to B) (kcal/mol), ΔG (A to B) (kcal/mol), B at equilibrium (%)
COCCC(=O)OC(=O)CF: COCC=C(O)OC(O)=CF, 40.0, 40.6, <1
COCCC(=O)OC(=O)CF: COCC=C(O)OC(=O)CF, 16.5, 16.9, <1
COCCC(=O)OC(=O)CF: COCCC(=O)OC(O)=CF, 18.2, 18.7, <1
COCCC(=O)OC(=O)CSC: COCCC(=O)OC(O)=CSC, 17.8, 18.3, <1
COCCC(=O)OC(=O)CSC: COCC=C(O)OC(=O)CSC, 16.6, 16.9, <1
COCCC(=O)OC(=O)CSC: COCC=C(O)OC(O)=CSC, 36.7, 36.6, <1
COCCC(=O)OC(=O)Cc1ccccc1: COCCC(=O)OC(O)=Cc1ccccc1, 13.0, 13.2, <1
COCCC(=O)OC(=O)Cc1ccccc1: COCC=C(O)OC(O)=Cc1ccccc1, 36.7, 36.3, <1
COCCC(=O)OC(=O)Cc1ccccc1: COCC=C(O)OC(=O)Cc1ccccc1, 15.2, 15.5, <1
COc1ccc(CC(=O)OC(=O)CS)cc1: COc1ccc(C=C(O)OC(=O)CS)cc1, 15.6, 15.7, <1
COc1ccc(CC(=O)OC(=O)CS)cc1: COc1ccc(C=C(O)OC(O)=CS)cc1, 38.6, 38.5, <1
COc1ccc(CC(=O)OC(=O)CS)cc1: COc1ccc(C=C(O)OC(O)C=S)cc1, 39.4, 39.8, <1
COc1ccc(CC(=O)OC(=O)CS)cc1: COc1ccc(CC(=O)OC(O)C=S)cc1, 19.6, 19.9, <1